Calculated geometry and vibrations of COC(=O)[C@H]1CCCC[C@H](S(C)(=O)=O)C1, C10H18O4S (gas phase, Å, at the energy minimum)

Vibrational wavenumbers, cm⁻¹: 34, 42, 69, 74, 113, 150, 161, 168, 187, 222, 224, 229, 268, 312, 326, 334, 345, 363, 392, 462, 481, 507, 533, 591, 656, 751, 758, 786, 810, 831, 856, 883, 913, 945, 970, 978, 993, 1011, 1027, 1056, 1064, 1112, 1141, 1152, 1171, 1184, 1185, 1211, 1215, 1239, 1255, 1269, 1282, 1319, 1326, 1348, 1358, 1363, 1373, 1381, 1394, 1401, 1407, 1412, 1451, 1457, 1480, 1487, 1492, 1496, 1497, 1508, 1508, 1513, 1779, 3020, 3021, 3030, 3040, 3056, 3062, 3067, 3070, 3073, 3075, 3078, 3095, 3102, 3112, 3150, 3174, 3183, 3191
Zero-point energy: 740 kJ/mol
Entropy at 298.15 K (vibrations below 60 cm^-1 counted as 60): 528.6 J/(mol K)
Rotational constants (GHz): 0.764, 0.389, 0.289

33
COC(=O)[C@H]1CCCC[C@H](S(C)(=O)=O)C1
C -3.456 -2.292 -1.053
O -2.975 -0.983 -0.720
C -1.643 -0.846 -0.771
O -0.898 -1.741 -1.093
C -1.212 0.533 -0.337
C -1.438 0.642 1.183
C -0.693 1.794 1.859
C 0.725 1.426 2.294
C 1.750 1.228 1.181
C 1.309 0.242 0.096
S 2.762 -0.169 -0.871
C 2.264 -1.545 -1.861
O 3.775 -0.643 0.031
O 3.049 0.939 -1.741
C 0.215 0.819 -0.806
H -3.151 -2.561 -2.060
H -4.535 -2.232 -0.981
H -3.063 -3.025 -0.354
H -1.879 1.246 -0.825
H -1.134 -0.293 1.663
H -2.510 0.733 1.351
H -1.251 2.083 2.751
H -0.680 2.673 1.209
H 1.107 2.204 2.958
H 0.669 0.512 2.892
H 1.965 2.184 0.697
H 2.682 0.878 1.625
H 1.003 -0.709 0.537
H 1.459 -1.262 -2.532
H 1.952 -2.355 -1.210
H 3.155 -1.820 -2.422
H 0.315 0.446 -1.824
H 0.367 1.896 -0.867